Reaction thermochemistry (calculated, gas phase, 298.15 K, ±3 kJ/mol)

reaction: type; reaction enthalpy (kJ/mol); ΔG (kJ/mol)
NC(C=O)C(=O)NCc1ccccc1 + O[N+](=O)[O-] (nitric acid) = NC(C=O)C(=O)NCc1ccccc1[N+](=O)[O-] + O (water): nitration of the aromatic ring with nitric acid; -124.5; -116.1
NC(CC(=O)O)C(=O)NCC(F)(F)F + O (water) = NC(CC(=O)O)C(=O)O + NCC(F)(F)F: hydrolysis of the C(=O)-N bond; 29.4; 21.3
NC(CCO)C(=O)NCOc1ccccc1 + C (methane) = CCC(N)C(=O)NCOc1ccccc1 + CO (methanol): exchange of groups with methane; 30.7; 19.4
NC(CCO)C(=O)NCS = C=CC(N)C(=O)NCS + O (water): loss of water; 50.8; 1.1
NC(CCl)C(=O)NCC(=O)O + ClCl (chlorine) = NC(CCl)C(=O)NC(Cl)C(=O)O + Cl (hydrogen chloride): chlorination of a saturated carbon; -109.5; -107.7
NC(CO)C(=O)NCCl + C (methane) = CC(N)C(=O)NCCl + CO (methanol): exchange of groups with methane; 31.1; 20.0
NC(CO)C(=O)NCF = C=C(N)C(=O)NCF + O (water): loss of water; 25.3; -22.8
NC(CO)C(=O)NC[N+](=O)[O-] = C=C(N)C(=O)NC[N+](=O)[O-] + O (water): loss of water; 28.5; -20.3
NC(Cc1ccccc1)C(=O)NCC(=O)O + CN (methylamine) = CNC(=O)CNC(=O)C(N)Cc1ccccc1 + O (water): condensation of the acid with methylamine; -38.2; -35.2
NC(Cc1ccccc1)C(=O)NCCl + O[N+](=O)[O-] (nitric acid) = NC(Cc1ccc([N+](=O)[O-])cc1)C(=O)NCCl + O (water): nitration of the aromatic ring with nitric acid; -126.2; -120.1
NC(Cc1ccccc1)C(=O)NCF + ClCl (chlorine) = NC(C(=O)NCF)C(Cl)c1ccccc1 + Cl (hydrogen chloride): chlorination of a saturated carbon; -124.3; -120.4
NC(Cc1ccccc1)C(=O)NCc1ccco1 + O (water) = NC(Cc1ccccc1)C(=O)O + NCc1ccco1 (2-aminomethylfuran): hydrolysis of the C(=O)-N bond; 33.9; 23.3